**Isomers (calculated, isolated molecules, 298.15 K)**

C5H10OSSi (±0.18 kcal/mol)

isomer                    relative enthalpy (kcal/mol)
C=CO[C@@H](S)/C=C/[SiH3]  0.0
C=CO[C@@H](S)/C=C\[SiH3]  1.4

C7H13NO (±0.4 kcal/mol)

isomer                         relative enthalpy (kcal/mol)
CC(C)N1CCCC1=O                 0.0
CC(=O)N1CCCCC1                 2.5
CC(=O)[C@@H]1CCN(C)C1          22.8
N[C@@]1(O)CC[C@@H]2CC[C@@H]21  24.8
CO[C@@H](C#N)CC(C)C            29.6
NC[C@@H](C=O)CC1CC1            42.1
C=CC[C@@H]1N[C@H]1CCO          54.1
C=C/C(CC(C)C)=N/O              56.0

C15H25NO3 (±0.3 kcal/mol)

isomer                                           relative enthalpy (kcal/mol)
O=C(CC(O)(O)C1CC1)[C@@H]1CCC[C@@H]2CCCN[C@H]21   0.0
O=C(CC(O)(O)C1CC1)[C@@H]1CCC[C@H]2CCCN[C@@H]21   3.6
O=C(CC(O)(O)C1CC1)[C@@H]1CCC[C@@H]2CCCN[C@@H]21  4.5
O=C(CC(O)(O)C1CC1)[C@@H]1CCC[C@H]2CCCN[C@H]21    8.5

C13H19F4O4P (±0.3 kcal/mol)

isomer                                                            relative enthalpy (kcal/mol)
CO[C@@H]1OC[C@@H](COC(F)(F)F)[C@H]2C[C@@H](F)[C@@]12[P@](C)CC=O   0.0
CO[C@@H]1OC[C@@H](COC(F)(F)F)[C@@H]2C[C@H](F)[C@]12[P@](C)CC=O    4.1
CO[C@@H]1OC[C@@H](COC(F)(F)F)[C@@H]2C[C@H](F)[C@@]12[P@](C)CC=O   12.5
CO[C@@H]1OC[C@@H](COC(F)(F)F)[C@@H]2C[C@@H](F)[C@@]12[P@](C)CC=O  13.6